Acidities of N#Cc1cocc1N (computed, isolated molecules, 298.15 K, ±0.5 kcal/mol)

ion formed	atom	deprotonation enthalpy (kcal/mol)
N#Cc1cocc1[NH-]	N	360.5